Calculated conformers (isolated molecules, atoms numbered as in the SMILES, hydrogens last, ±0.004 eV):

CC(=O)O[C@H]1CC[C@@H]1CC#N:

conformer	shape	energy above the lowest (eV)
1	C1-C2-O4-C5 -177°; C2-O4-C5-C6 -178°; C7-C8-C9-C10 -53°	0.000
2	C1-C2-O4-C5 -179°; C2-O4-C5-C6 179°; C7-C8-C9-C10 64°	0.013
3	C1-C2-O4-C5 180°; C2-O4-C5-C6 77°; C7-C8-C9-C10 69°	0.068
4	C1-C2-O4-C5 178°; C2-O4-C5-C6 82°; C7-C8-C9-C10 -172°	0.079
5	C1-C2-O4-C5 178°; C2-O4-C5-C6 164°; C7-C8-C9-C10 172°	0.084

CC(=O)O[C@H]1CC[C@H]1CCO:

conformer	shape	energy above the lowest (eV)
1	C1-C2-O4-C5 -180°; C2-O4-C5-C6 76°; C7-C8-C9-C10 -178°; C8-C9-C10-O11 -82°; C9-C10-O11-H25 39°	0.000
2	C1-C2-O4-C5 177°; C2-O4-C5-C6 -177°; C7-C8-C9-C10 44°; C8-C9-C10-O11 82°; C9-C10-O11-H25 -47°	0.011
3	C1-C2-O4-C5 -180°; C2-O4-C5-C6 -180°; C7-C8-C9-C10 -84°; C8-C9-C10-O11 65°; C9-C10-O11-H25 179°	0.012
4	C1-C2-O4-C5 180°; C2-O4-C5-C6 -179°; C7-C8-C9-C10 -78°; C8-C9-C10-O11 -179°; C9-C10-O11-H25 -61°	0.015
5	C1-C2-O4-C5 -180°; C2-O4-C5-C6 75°; C7-C8-C9-C10 -78°; C8-C9-C10-O11 -63°; C9-C10-O11-H25 -64°	0.028